Distorted molecules: calculated positions (Å) and forces (eV/Å, ±0.009); atoms in the order of the SMILES, hydrogens last

# CN(C)[C@H]1C(=O)NC(=O)[C@@H]1CC#N

Energy above the relaxed shape: 3.23 eV

atom	x (Å)	y (Å)	z (Å)	Fx (eV/Å)	Fy (eV/Å)	Fz (eV/Å)
C1	-0.44	-2.44	0.82	2.91	1.54	-1.28
N2	-0.17	-1.48	-0.29	-4.30	1.05	3.15
C3	0.83	-1.85	-1.11	6.55	0.74	0.50
C4	0.01	-0.17	0.26	-2.81	1.19	2.66
C5	1.30	0.08	0.97	3.29	3.59	1.57
O6	2.07	-0.46	1.76	-1.95	-0.56	-1.62
N7	1.58	1.51	0.71	-5.58	-2.66	-2.89
C8	0.65	2.03	-0.29	4.95	6.69	1.37
O9	0.78	3.23	-0.74	-0.89	-4.64	1.54
C10	-0.26	1.04	-0.70	-1.43	-2.64	-0.08
C11	-1.78	1.51	-0.78	4.66	4.11	3.13
C12	-2.24	1.93	0.60	0.66	-1.64	-3.74
N13	-2.55	2.23	1.65	-0.56	0.63	2.08
H14	-0.70	-3.32	0.41	-0.80	-2.88	-1.41
H15	-1.24	-2.11	1.37	-1.83	1.06	1.59
H16	0.47	-2.61	1.40	-0.07	0.24	0.26
H17	1.18	-1.03	-1.77	-0.48	-0.39	0.06
H18	0.71	-2.71	-1.67	-0.65	-1.65	-0.99
H19	1.86	-2.04	-0.42	-1.87	0.10	-1.59
H20	-0.80	0.16	1.26	2.01	-1.65	-2.74
H21	2.42	1.93	0.86	2.63	1.37	0.74
H22	0.18	0.74	-1.67	-0.90	0.07	-0.25
H23	-2.20	0.82	-1.31	-3.49	-4.13	-2.03
H24	-1.76	2.39	-1.40	-0.04	0.45	-0.03

# OCC[C@H]1C[C@@H]1F

Energy above the relaxed shape: 3.03 eV

atom	x (Å)	y (Å)	z (Å)	Fx (eV/Å)	Fy (eV/Å)	Fz (eV/Å)
O1	1.29	-1.81	0.91	-3.80	1.14	0.86
C2	-0.20	-1.30	1.45	9.85	6.40	5.25
C3	-0.37	0.19	1.13	0.66	-1.16	-4.98
C4	-0.54	0.23	-0.46	-0.62	1.77	0.29
C5	-0.35	1.64	-1.28	6.14	-1.32	9.49
C6	0.62	0.50	-1.33	2.88	-0.97	-0.10
F7	0.77	-0.26	-2.54	-0.54	1.14	1.42
H8	1.11	-1.69	-0.02	0.42	-0.17	-0.33
H9	0.10	-1.11	2.61	-1.15	-1.87	-2.34
H10	-0.86	-1.95	1.21	-4.58	-4.24	-1.57
H11	-1.26	0.61	1.50	-1.39	0.38	1.01
H12	0.46	0.89	1.29	0.08	-0.82	0.72
H13	-1.39	-0.34	-0.85	0.56	0.04	-0.02
H14	-0.05	2.53	-0.57	-0.67	-1.73	-1.88
H15	-0.89	1.75	-2.01	-5.33	1.34	-6.84
H16	1.70	0.56	-0.85	-2.53	0.07	-0.98

# CP(C)C/C(O)=C\CCl

Energy above the relaxed shape: 7.60 eV

atom	x (Å)	y (Å)	z (Å)	Fx (eV/Å)	Fy (eV/Å)	Fz (eV/Å)
C1	-1.63	1.01	0.28	-5.54	0.48	6.77
P2	-1.40	0.15	-1.17	1.81	-2.98	-1.99
C3	-2.33	-1.54	-0.92	-2.31	5.00	-5.52
C4	0.42	-0.60	-0.51	2.93	3.91	-23.67
C5	1.38	0.38	-0.67	5.13	7.05	1.59
O6	1.39	1.24	-1.77	5.96	-0.60	3.97
C7	2.34	0.90	0.27	-7.62	-11.90	-0.23
C8	2.32	0.15	1.54	4.02	2.74	2.47
Cl9	1.17	0.90	2.79	0.09	0.65	0.20
H10	-1.72	0.30	1.31	0.57	1.54	-2.65
H11	-2.96	1.46	0.42	3.99	-0.94	-0.80
H12	-0.96	1.81	0.60	-0.08	0.09	-0.58
H13	-3.42	-1.17	-1.00	1.54	-1.05	0.56
H14	-2.12	-2.12	-1.81	-0.01	0.02	0.26
H15	-2.04	-1.96	-0.09	1.16	-2.45	4.75
H16	0.19	-0.81	0.24	-5.37	-6.80	19.38
H17	0.63	-1.27	-1.51	-0.82	0.28	2.95
H18	0.67	1.19	-2.25	-6.25	-0.73	-4.01
H19	2.75	1.71	0.27	4.44	8.74	-0.84
H20	3.39	0.05	2.16	-2.80	0.34	-1.79
H21	1.84	-0.74	1.59	-0.85	-3.40	-0.82

# COC(=O)[C@H](C=O)/C=C\Br

Energy above the relaxed shape: 2.97 eV

atom	x (Å)	y (Å)	z (Å)	Fx (eV/Å)	Fy (eV/Å)	Fz (eV/Å)
C1	2.61	1.44	0.02	3.60	2.10	4.21
O2	1.33	1.34	0.33	-5.85	-4.26	-2.07
C3	0.83	0.11	-0.21	-1.68	-0.75	3.78
O4	1.39	-0.89	-0.60	0.85	2.23	-0.57
C5	-0.63	-0.07	0.34	-1.36	1.17	-9.01
C6	-0.79	-0.17	1.70	-2.62	-0.07	5.34
O7	-1.46	-1.07	2.22	1.55	1.35	-0.61
C8	-1.32	-1.24	-0.43	5.24	-2.82	3.70
C9	-2.20	-1.28	-1.33	-5.09	-0.60	-4.70
Br10	-3.12	0.30	-2.14	0.67	-0.83	0.76
H11	2.75	2.39	0.57	1.60	-0.18	-1.20
H12	3.15	0.67	0.53	0.65	-0.35	0.23
H13	2.83	1.36	-0.96	0.67	0.45	-3.26
H14	-1.22	0.84	-0.24	1.17	-1.45	2.20
H15	-0.51	0.74	2.30	0.30	-0.85	-0.16
H16	-0.85	-2.37	-0.30	-1.09	2.93	0.24
H17	-2.69	-2.22	-1.82	1.38	1.94	1.11

# C#CCC(=O)C(=O)CC(=C)C

Energy above the relaxed shape: 4.97 eV

atom	x (Å)	y (Å)	z (Å)	Fx (eV/Å)	Fy (eV/Å)	Fz (eV/Å)
C1	-1.29	-2.43	0.70	-1.91	-4.66	19.70
C2	-1.26	-2.19	-0.36	1.51	4.91	-15.75
C3	-1.00	-1.64	-1.69	-6.38	-5.49	-2.44
C4	-0.57	-0.32	-1.81	4.37	-0.12	2.84
O5	-1.06	0.64	-2.20	-4.35	4.49	-3.11
C6	0.78	-0.04	-1.23	0.35	0.60	0.36
O7	1.63	-0.85	-1.18	2.16	-3.16	-0.34
C8	1.03	1.23	-0.63	0.23	6.56	2.57
C9	0.40	1.25	0.87	12.95	-7.61	-3.78
C10	-0.58	1.89	1.05	-12.67	6.70	3.51
C11	1.34	0.41	1.87	-6.62	-0.24	-1.43
H12	-1.52	-2.67	1.85	0.91	0.66	-3.63
H13	-2.10	-1.80	-2.36	2.94	0.76	1.86
H14	-0.39	-2.35	-2.20	0.92	-0.10	-0.34
H15	2.11	1.60	-0.46	-1.19	-1.67	-0.56
H16	0.61	2.23	-1.05	0.14	-2.34	0.03
H17	-1.19	1.91	1.99	1.14	-0.15	-0.07
H18	-1.23	2.44	0.36	0.97	-0.33	-0.53
H19	2.19	0.88	2.03	4.20	1.51	-0.19
H20	1.30	-0.64	1.54	0.54	0.72	0.59
H21	0.80	0.64	2.78	-0.20	-1.03	0.70

# C#CCOC(=N)Cc1ccncc1

Energy above the relaxed shape: 6.12 eV

atom	x (Å)	y (Å)	z (Å)	Fx (eV/Å)	Fy (eV/Å)	Fz (eV/Å)
C1	2.65	3.04	-2.66	-9.30	-7.59	18.06
C2	1.91	2.69	-1.70	3.62	1.55	-3.85
C3	1.26	2.26	-0.47	1.33	-2.98	-0.05
O4	0.28	1.25	-0.67	-2.39	4.73	1.06
C5	0.55	0.10	-1.05	12.51	-3.28	-1.08
N6	1.97	-0.39	-1.26	-7.58	-0.06	0.38
C7	-0.45	-0.82	-1.07	-0.66	-6.71	1.96
C8	-1.05	-1.23	0.31	3.32	-0.78	2.96
C9	-0.25	-2.09	1.29	-7.75	4.26	-1.68
C10	-0.92	-2.34	2.54	1.49	2.34	-3.78
N11	-1.93	-1.69	2.99	-3.28	1.15	-1.49
C12	-2.66	-0.86	2.01	-0.27	-2.72	9.31
C13	-2.16	-0.57	0.90	0.88	2.16	-9.00
H14	2.94	3.36	-3.39	5.88	6.21	-14.06
H15	0.79	2.97	0.07	-1.87	2.75	0.86
H16	1.91	1.86	0.32	0.78	-0.13	-0.74
H17	2.64	0.31	-1.12	0.81	1.71	0.20
H18	-1.17	-0.52	-1.68	-3.98	1.77	-2.57
H19	-0.12	-1.77	-1.61	0.09	1.24	0.97
H20	0.53	-2.53	0.88	3.78	-2.31	-1.16
H21	-0.38	-2.98	3.10	1.30	-2.22	2.81
H22	-3.54	-0.40	2.43	0.09	-0.13	-0.05
H23	-2.79	0.12	0.23	1.19	-0.97	0.94